## Calculated conformers (isolated molecules, atoms numbered as in the SMILES, hydrogens last, from a machine-learned potential, ±0.1 kcal/mol)

### CCO[C@H]1CCN[C@@H](/C=N/O)[C@H]1B(O)O

conformer: shape | relative energy (kcal/mol)
1: C1-C2-O3-C4 -62°; C2-O3-C4-C5 178°; N7-C8-C9-N10 -119°; C9-N10-O11-H29 179°; C8-C12-B13-O14 34°; O3 on C4 equatorial; C9 on C8 equatorial; B13 on C12 axial; hydrogen bond O14-H···N7 1.94 Å | 0.00
2: C1-C2-O3-C4 177°; C2-O3-C4-C5 155°; N7-C8-C9-N10 152°; C9-N10-O11-H29 177°; C8-C12-B13-O14 -15°; O3 on C4 equatorial; C9 on C8 equatorial; B13 on C12 axial; hydrogen bond O15-H···O3 1.89 Å | 1.57
3: C1-C2-O3-C4 -84°; C2-O3-C4-C5 156°; N7-C8-C9-N10 126°; C9-N10-O11-H29 179°; C8-C12-B13-O14 -140°; O3 on C4 equatorial; C9 on C8 equatorial; B13 on C12 axial; hydrogen bond N7-H···O15 2.27 Å | 4.08
4: C1-C2-O3-C4 -81°; C2-O3-C4-C5 164°; N7-C8-C9-N10 123°; C9-N10-O11-H29 -178°; C8-C12-B13-O14 -140°; O3 on C4 equatorial; C9 on C8 equatorial; B13 on C12 axial | 6.89
5: C1-C2-O3-C4 -73°; C2-O3-C4-C5 115°; N7-C8-C9-N10 -16°; C9-N10-O11-H29 -2°; C8-C12-B13-O14 -75°; O3 on C4 equatorial; C9 on C8 equatorial; B13 on C12 axial | 14.74

### CCO[C@H]1CCN[C@H](C[C@H](C(N)=O)[C@H]2CO2)N1

1: C1-C2-O3-C4 -180°; C2-O3-C4-C5 171°; N7-C8-C9-C10 -46°; C8-C9-C10-C11 -57°; C9-C10-C11-N12 -90°; O3 on C4 axial; C9 on C8 equatorial; hydrogen bond N12-H···O16 2.05 Å; hydrogen bond N17-H···O13 2.27 Å | 0.00
2: C1-C2-O3-C4 -177°; C2-O3-C4-C5 166°; N7-C8-C9-C10 -169°; C8-C9-C10-C11 -60°; C9-C10-C11-N12 91°; O3 on C4 equatorial; C9 on C8 axial; hydrogen bond N12-H···N17 2.21 Å | 0.45
3: C1-C2-O3-C4 179°; C2-O3-C4-C5 171°; N7-C8-C9-C10 -75°; C8-C9-C10-C11 -168°; C9-C10-C11-N12 172°; O3 on C4 axial; C9 on C8 equatorial; hydrogen bond N12-H···O16 2.08 Å | 2.16
4: C1-C2-O3-C4 -179°; C2-O3-C4-C5 168°; N7-C8-C9-C10 89°; C8-C9-C10-C11 -76°; C9-C10-C11-N12 170°; O3 on C4 equatorial; C9 on C8 axial; hydrogen bond N7-H···O13 2.18 Å; hydrogen bond N12-H···O16 2.15 Å | 3.61
5: C1-C2-O3-C4 -71°; C2-O3-C4-C5 179°; N7-C8-C9-C10 87°; C8-C9-C10-C11 69°; C9-C10-C11-N12 179°; hydrogen bond N12-H···O16 2.03 Å | 3.84